Relaxed molecules: computed positions (pm); atoms in the order of the SMILES, hydrogens last

# C[Si](C)(C)N(C(=O)O)c1ccco1

Bonds of each atom but hydrogen, with their lengths:
C1: Si2 185.5, H14 108.8, H15 109.1, H16 109.1
Si2: C1 185.5, C3 185.5, C4 185.9, N5 179.1
C3: Si2 185.5, H17 108.9, H18 109.1, H19 109.1
C4: Si2 185.9, H20 109.0, H21 109.0, H22 109.2
N5: Si2 179.1, C6 136.9, C9 139.5
C6: N5 136.9, O7 121.2, O8 134.7
O7: C6 121.2
O8: C6 134.7, H23 96.3
C9: N5 139.5, C10 135.5, O13 136.3
C10: C9 135.5, C11 143.1, H24 107.5
C11: C10 143.1, C12 135.5, H25 107.5
C12: C11 135.5, O13 136.0, H26 107.3
O13: C9 136.3, C12 136.0

Positions:
C1 -189.1 -112.2 171.6
Si2 -44.5 -115.7 55.5
C3 82.1 -241.8 105.3
C4 -100.0 -143.6 -119.7
N5 31.7 46.3 52.2
C6 89.0 92.7 167.6
O7 84.6 33.0 273.0
O8 150.7 211.5 152.9
C9 41.3 120.5 -65.5
C10 -38.6 214.5 -121.6
C11 22.6 249.2 -246.2
C12 134.3 173.1 -255.7
O13 147.6 93.3 -146.4
H14 -156.6 -87.1 272.4
H15 -238.0 -209.7 174.6
H16 -263.1 -38.6 139.9
H17 116.8 -223.6 206.9
H18 39.6 -342.2 100.7
H19 168.1 -238.6 38.3
H20 -174.6 -70.5 -150.8
H21 -16.4 -138.4 -189.5
H22 -144.6 -242.9 -128.3
H23 186.5 232.0 239.9
H24 -128.8 254.0 -78.5
H25 -11.8 321.1 -318.4
H26 211.2 164.0 -330.0

# CC(C)(C)c1cc(C(=O)O)n[nH]1

Bonds of each atom but hydrogen, with their lengths:
C1: C2 152.6, H13 109.0, H14 108.9, H15 108.9
C2: C1 152.6, C3 153.2, C4 153.2, C5 150.3
C3: C2 153.2, H16 108.9, H17 109.0, H18 109.2
C4: C2 153.2, H19 109.0, H20 109.1, H21 108.8
C5: C2 150.3, C6 137.8, N12 136.0
C6: C5 137.8, C7 140.6, H22 107.4
C7: C6 140.6, C8 148.0, N11 133.0
C8: C7 148.0, O9 119.9, O10 134.5
O9: C8 119.9
O10: C8 134.5, H23 96.7
N11: C7 133.0, N12 133.8
N12: C5 136.0, N11 133.8, H24 100.4

Positions:
C1 -42.6 53.4 -218.9
C2 -65.2 91.6 -72.9
C3 -215.4 89.6 -42.6
C4 -9.4 232.1 -48.1
C5 5.5 -7.3 15.5
C6 81.1 -119.1 -12.4
C7 119.5 -168.9 113.4
C8 202.3 -287.7 144.1
O9 249.2 -359.1 60.0
O10 221.2 -309.7 275.4
N11 71.9 -94.5 212.9
N12 3.5 2.5 151.1
H13 -81.8 -46.1 -240.0
H14 63.4 54.7 -243.9
H15 -93.8 124.5 -283.6
H16 -267.3 160.4 -107.1
H17 -257.0 -9.7 -59.5
H18 -235.9 117.7 60.9
H19 -59.0 303.8 -113.6
H20 -26.0 264.3 54.8
H21 97.6 235.4 -67.8
H22 106.3 -160.1 -108.4
H23 174.7 -240.2 324.0
H24 -42.5 72.2 206.8

# C#C/C=C/C=C\C=C/CCl

Bonds of each atom but hydrogen, with their lengths:
C1: C2 120.8, H11 106.2
C2: C1 120.8, C3 142.0
C3: C2 142.0, C4 134.9, H12 108.3
C4: C3 134.9, C5 144.3, H13 108.2
C5: C4 144.3, C6 135.3, H14 108.3
C6: C5 135.3, C7 144.9, H15 108.1
C7: C6 144.9, C8 134.5, H16 108.2
C8: C7 134.5, C9 148.5, H17 108.2
C9: C8 148.5, Cl10 179.9, H18 108.6, H19 108.4
Cl10: C9 179.9

Positions:
C1 275.5 301.4 311.7
C2 182.5 276.3 238.8
C3 71.9 249.5 153.8
C4 53.6 131.7 90.7
C5 -60.3 107.3 5.5
C6 -87.5 -7.3 -61.0
C7 -5.1 -126.5 -59.6
C8 -33.2 -242.8 -121.0
C9 -155.5 -272.4 -199.8
Cl10 -112.8 -302.8 -371.9
H11 357.4 322.7 375.8
H12 -0.4 329.1 140.7
H13 126.9 53.5 105.4
H14 -130.0 189.6 -4.9
H15 -177.7 -9.3 -120.5
H16 88.0 -121.6 -4.7
H17 38.3 -323.7 -114.1
H18 -203.8 -363.4 -165.3
H19 -227.6 -191.5 -199.7

# O=C(Cl)/C=C\[C@@H](O)C(F)F

Bonds of each atom but hydrogen, with their lengths:
O1: C2 119.3
C2: O1 119.3, Cl3 177.4, C4 146.9
Cl3: C2 177.4
C4: C2 146.9, C5 133.9, H11 107.9
C5: C4 133.9, C6 149.7, H12 108.2
C6: C5 149.7, O7 141.0, C8 152.2, H13 109.2
O7: C6 141.0, H14 96.1
C8: C6 152.2, F9 136.3, F10 135.5, H15 108.7
F9: C8 136.3
F10: C8 135.5

Positions:
O1 25.0 217.0 -42.5
C2 94.7 193.8 51.5
Cl3 196.8 321.1 121.2
C4 109.3 65.5 121.6
C5 65.6 -50.0 69.8
C6 -3.9 -70.3 -61.2
O7 18.1 -204.7 -97.7
C8 -152.8 -41.8 -48.2
F9 -212.9 -77.7 -165.1
F10 -207.5 -117.9 49.6
H11 160.7 67.3 216.4
H12 81.2 -141.3 125.7
H13 34.5 -1.1 -136.5
H14 -34.3 -223.0 -176.1
H15 -174.7 62.8 -28.5

# CC(=O)/N=C/c1cccs1

Bonds of each atom but hydrogen, with their lengths:
C1: C2 149.9, H11 108.5, H12 108.9, H13 108.9
C2: C1 149.9, O3 120.9, N4 142.2
O3: C2 120.9
N4: C2 142.2, C5 128.0
C5: N4 128.0, C6 144.2, H14 109.3
C6: C5 144.2, C7 137.6, S10 171.9
C7: C6 137.6, C8 141.4, H15 108.0
C8: C7 141.4, C9 136.9, H16 107.9
C9: C8 136.9, S10 170.8, H17 107.8
S10: C6 171.9, C9 170.8

Positions:
C1 78.6 -115.4 335.0
C2 102.1 -8.1 233.0
O3 155.6 97.6 257.2
N4 60.1 -45.5 102.4
C5 15.1 50.4 30.5
C6 -26.9 30.8 -106.0
C7 -75.4 127.4 -191.1
C8 -106.4 76.3 -319.3
C9 -80.8 -57.9 -328.2
S10 -19.4 -122.9 -182.7
H11 104.9 -79.3 433.9
H12 -25.5 -147.2 332.1
H13 139.1 -202.2 309.3
H14 7.0 151.9 70.1
H15 -87.3 230.6 -161.5
H16 -145.5 135.3 -400.7
H17 -95.3 -121.9 -413.7

# C=C[C@@H]1O[C@@H]1CN

Bonds of each atom but hydrogen, with their lengths:
C1: C2 133.2, H8 107.9, H9 108.1
C2: C1 133.2, C3 147.9, H10 108.3
C3: C2 147.9, O4 142.7, C5 147.3, H11 108.7
O4: C3 142.7, C5 143.3
C5: C3 147.3, O4 143.3, C6 150.2, H12 108.8
C6: C5 150.2, N7 145.9, H13 108.8, H14 109.1
N7: C6 145.9, H15 101.1, H16 101.3

Positions:
C1 -31.8 -131.4 192.9
C2 -97.8 -20.8 159.0
C3 -137.9 12.4 20.6
O4 -94.3 -75.1 -83.4
C5 -44.2 59.2 -83.0
C6 103.8 73.1 -61.8
N7 184.0 23.1 -172.9
H8 -6.1 -151.4 295.8
H9 -3.0 -203.5 117.7
H10 -128.2 50.4 234.8
H11 -241.2 44.4 9.8
H12 -86.0 120.3 -162.7
H13 132.5 19.4 28.4
H14 127.7 178.4 -46.2
H15 163.7 74.8 -257.4
H16 158.9 -73.3 -191.3